## Reaction energies, calculated (gas phase, 298.15 K, ±0.02 to 0.05 eV)

reaction: reaction enthalpy (eV), ΔG (eV)
O=C(O)CCC(=O)C=CO + water (O) -> O=C(O)CCC(=O)CC(O)O: -0.209, 0.258
O=C(O)CCC(=O)C=CO + water (O) -> O=C(O)CCC(O)(O)C=CO: 0.222, 0.693
OCc1cocc1CO -> O=Cc1cocc1CO + hydrogen ([H][H]): 0.605, 0.234
OCc1cocc1CO + nitric acid (O[N+](=O)[O-]) -> O=[N+]([O-])c1occ(CO)c1CO + water (O): -1.082, -1.015
COC(=O)CC(O)CN(C)C -> COC(=O)C=CCN(C)C + water (O): 0.508, -0.001
COC(=O)CC(O)CN(C)C + water (O) -> CN(C)CC(O)CC(=O)O + methanol (CO): 0.202, 0.173
Clc1cscn1 + chlorine (ClCl) -> Clc1ncsc1Cl + hydrogen chloride (Cl): -1.016, -0.999
Clc1cscn1 + chlorine (ClCl) -> Clc1csc(Cl)n1 + hydrogen chloride (Cl): -1.131, -1.113
CS(=O)C(Cc1ccc(Cl)cc1)C(=O)O + chlorine (ClCl) -> CS(=O)C(Cc1ccc(Cl)c(Cl)c1)C(=O)O + hydrogen chloride (Cl): -1.162, -1.122
CS(=O)C(Cc1ccc(Cl)cc1)C(=O)O + nitric acid (O[N+](=O)[O-]) -> CS(=O)C(Cc1ccc(Cl)c([N+](=O)[O-])c1)C(=O)O + water (O): -0.961, -0.889
CC(C)CC(=O)OCS(C)=O + chlorine (ClCl) -> CC(C)C(Cl)C(=O)OCS(C)=O + hydrogen chloride (Cl): -1.161, -1.127
CC(C)CC(=O)OCS(C)=O + chlorine (ClCl) -> CC(C)CC(=O)OC(Cl)S(C)=O + hydrogen chloride (Cl): -1.246, -1.232
CC(=O)OC1CCN(Cc2ccccc2)C(=O)C1 + nitric acid (O[N+](=O)[O-]) -> CC(=O)OC1CCN(Cc2ccc([N+](=O)[O-])cc2)C(=O)C1 + water (O): -1.329, -1.258
CC(=O)OC1CCN(Cc2ccccc2)C(=O)C1 + chlorine (ClCl) -> CC(=O)OC1CCN(Cc2ccccc2)C(=O)C1Cl + hydrogen chloride (Cl): -1.108, -1.095
COC(=O)N1CCC(C)C1 + chlorine (ClCl) -> COC(=O)N1CC(C)C(Cl)C1 + hydrogen chloride (Cl): -1.309, -1.286
COC(=O)N1CCC(C)C1 + chlorine (ClCl) -> COC(=O)N1CCC(C)C1Cl + hydrogen chloride (Cl): -1.434, -1.399